# Conformers of CC(C)(C)c1ncncc1OC(=O)c1ccc(C(F)(F)F)cc1, calculated (gas phase, atoms numbered as in the SMILES, hydrogens last, ±0.4 kJ/mol)

conformer	shape	relative energy (kJ/mol)
1	C1-C2-C5-N6 -2°; C9-C10-O11-C12 66°; C10-O11-C12-O13 0°; O11-C12-C14-C15 -180°; C16-C17-C18-F19 92°	0.00
2	C1-C2-C5-N6 -3°; C9-C10-O11-C12 66°; C10-O11-C12-O13 -1°; O11-C12-C14-C15 -180°; C16-C17-C18-F19 116°	0.06
3	C1-C2-C5-N6 -3°; C9-C10-O11-C12 70°; C10-O11-C12-O13 0°; O11-C12-C14-C15 -175°; C16-C17-C18-F19 69°	0.08
4	C1-C2-C5-N6 71°; C9-C10-O11-C12 -96°; C10-O11-C12-O13 -2°; O11-C12-C14-C15 179°; C16-C17-C18-F19 48°	4.15
5	C1-C2-C5-N6 -173°; C9-C10-O11-C12 81°; C10-O11-C12-O13 0°; O11-C12-C14-C15 177°; C16-C17-C18-F19 92°	4.59